Bonds broken and formed, computed (gas phase, 298.15 K, bond dissociation enthalpies in kJ/mol, ±2 kJ/mol)

NC=Cc1ccccc1 + ClCl (chlorine) → ClC=Cc1ccccc1 + NCl; broken C-N in NC=Cc1ccccc1 429, Cl-Cl in ClCl (chlorine) 242; formed C-Cl in ClC=Cc1ccccc1 395, N-Cl in NCl 256; ΔH 671 - 651 = 20 kJ/mol